Computed forces (kJ/mol/Å, ±0.9) and positions (Å), a distorted molecule. Atoms in the order of the SMILES, hydrogens last

[O-][N+]#Cc1ccco1

Energy above the relaxed shape: 168.3 kJ/mol

atom Fx Fy Fz x y z
O1 0.1 4.8 4.8 -1.056 -2.101 -3.444
N2 1.9 -2.3 1.3 -0.780 -1.462 -2.460
C3 16.4 -16.1 16.5 -0.523 -0.835 -1.515
C4 -361.9 230.8 -468.8 -0.142 -0.153 -0.345
C5 709.1 -1289.9 314.2 0.524 -0.334 0.697
C6 -45.5 452.7 245.5 0.652 0.603 1.593
C7 -62.0 135.1 -11.1 -0.087 1.567 0.989
O8 -91.4 180.6 -32.0 -0.583 1.129 -0.195
H9 -162.5 328.5 -46.6 1.089 -1.482 0.857
H10 2.2 -27.2 -15.0 1.158 0.685 2.538
H11 -6.4 2.8 -8.9 -0.346 2.574 1.258